**Computed reaction thermochemistry (isolated molecules, 298.15 K, ±0.6 kcal/mol)**

reaction,type,heat of reaction (kcal/mol),ΔG (kcal/mol)
C=CC(C)COC + ClCl → C=CC(CCl)COC + Cl,chlorination of a saturated carbon,-28.9,-28.3
C=CC(C)COC + Br → COCC(C)C(C)Br,addition of hydrogen bromide to the C=C bond,-20.3,-8.9
OCCC1CCCCC1 + C → CC1CCCCC1 + CCO,exchange of groups with methane,2.0,0.0
OCCC1CCCCC1 → C=CC1CCCCC1 + O,loss of water,7.9,-3.3